Vibrations (computed, gas phase, harmonic)

COC(=O)/C=C/C=N/CC(=O)O, C7H9NO4:

Harmonic vibrations (cm^-1): 32, 47, 56, 77, 110, 150, 164, 175, 221, 272, 301, 340, 365, 445, 505, 565, 622, 659, 717, 727, 739, 880, 884, 894, 964, 1009, 1028, 1072, 1091, 1174, 1186, 1221, 1230, 1246, 1262, 1310, 1328, 1332, 1403, 1411, 1462, 1481, 1497, 1508, 1666, 1702, 1783, 1853, 3039, 3047, 3069, 3093, 3153, 3185, 3195, 3208, 3639
Zero-point energy: 101.2 kcal/mol
Entropy at 298.15 K (vibrations below 60 cm^-1 counted as 60): 474.2 J/(mol K)
Rotational constants (GHz): 3.134, 0.260, 0.245

COC(=O)/C=C/C=N/F, C5H6FNO2:

Harmonic vibrations (cm^-1): 53, 89, 111, 147, 163, 236, 253, 297, 354, 368, 490, 596, 727, 739, 884, 928, 953, 967, 1016, 1047, 1169, 1186, 1213, 1229, 1282, 1329, 1359, 1479, 1497, 1508, 1629, 1699, 1786, 3069, 3152, 3163, 3186, 3198, 3202
Zero-point energy: 68.3 kcal/mol
Entropy at 298.15 K (vibrations below 60 cm^-1 counted as 60): 403.4 J/(mol K)
Rotational constants (GHz): 8.658, 0.508, 0.481

COC(=O)/C=C\C=N/F, C5H6FNO2:

Harmonic vibrations (cm^-1): 36, 56, 135, 149, 171, 234, 274, 313, 369, 492, 540, 700, 727, 767, 852, 864, 914, 961, 1023, 1038, 1119, 1186, 1218, 1244, 1266, 1282, 1434, 1480, 1497, 1507, 1633, 1693, 1778, 3069, 3153, 3188, 3205, 3221, 3230
Zero-point energy: 68.6 kcal/mol
Entropy at 298.15 K (vibrations below 60 cm^-1 counted as 60): 400.2 J/(mol K)
Rotational constants (GHz): 6.506, 0.650, 0.593

COC(=O)/C=C\C=N\F, C5H6FNO2:

Harmonic vibrations (cm^-1): 37, 108, 137, 145, 162, 230, 242, 316, 369, 435, 534, 591, 718, 763, 848, 917, 949, 991, 1019, 1039, 1127, 1186, 1217, 1238, 1264, 1292, 1445, 1482, 1497, 1507, 1615, 1693, 1777, 3069, 3152, 3186, 3188, 3213, 3215
Zero-point energy: 68.5 kcal/mol
Entropy at 298.15 K (vibrations below 60 cm^-1 counted as 60): 399.0 J/(mol K)
Rotational constants (GHz): 5.118, 0.657, 0.585

COC(=O)/C=C\C=N/[S@@](C)=O, C6H9NO3S:

Harmonic vibrations (cm^-1): 27, 35, 60, 113, 149, 164, 176, 215, 237, 262, 291, 339, 365, 382, 500, 543, 617, 671, 708, 713, 772, 854, 908, 960, 968, 1000, 1032, 1039, 1105, 1136, 1186, 1216, 1242, 1271, 1333, 1375, 1442, 1459, 1466, 1480, 1497, 1507, 1619, 1676, 1774, 3056, 3068, 3150, 3163, 3174, 3178, 3185, 3202, 3223
Zero-point energy: 94.8 kcal/mol
Entropy at 298.15 K (vibrations below 60 cm^-1 counted as 60): 464.2 J/(mol K)
Rotational constants (GHz): 3.458, 0.342, 0.321